## Conformers (calculated, gas phase, atoms numbered as in the SMILES, hydrogens last, ±0.004 eV)

### N#CC/C=C/OCCCl

conformer: shape, ΔE (eV)
- 1: C2-C3-C4-C5 -1°; C4-C5-O6-C7 0°; C5-O6-C7-C8 180°; O6-C7-C8-Cl9 180°, 0.000
- 2: C2-C3-C4-C5 122°; C4-C5-O6-C7 0°; C5-O6-C7-C8 -179°; O6-C7-C8-Cl9 69°, 0.028
- 3: C2-C3-C4-C5 -3°; C4-C5-O6-C7 0°; C5-O6-C7-C8 179°; O6-C7-C8-Cl9 -70°, 0.030
- 4: C2-C3-C4-C5 -1°; C4-C5-O6-C7 0°; C5-O6-C7-C8 -81°; O6-C7-C8-Cl9 178°, 0.047
- 5: C2-C3-C4-C5 119°; C4-C5-O6-C7 1°; C5-O6-C7-C8 81°; O6-C7-C8-Cl9 180°, 0.052

### N#CC/C=C/OCCF

- 1: C2-C3-C4-C5 -121°; C4-C5-O6-C7 -1°; C5-O6-C7-C8 179°; O6-C7-C8-F9 -71°, 0.000
- 2: C2-C3-C4-C5 0°; C4-C5-O6-C7 171°; C5-O6-C7-C8 -180°; O6-C7-C8-F9 71°, 0.056
- 3: C2-C3-C4-C5 3°; C4-C5-O6-C7 160°; C5-O6-C7-C8 -75°; O6-C7-C8-F9 -66°, 0.060
- 4: C2-C3-C4-C5 -122°; C4-C5-O6-C7 -3°; C5-O6-C7-C8 -79°; O6-C7-C8-F9 -69°, 0.063
- 5: C2-C3-C4-C5 0°; C4-C5-O6-C7 0°; C5-O6-C7-C8 -80°; O6-C7-C8-F9 -71°, 0.071

### N#CC/C=C\OC[N+](=O)[O-]

- 1: C2-C3-C4-C5 -121°; C4-C5-O6-C7 -170°; C5-O6-C7-N8 78°; O6-C7-N8-O9 -5°, 0.000
- 2: C2-C3-C4-C5 120°; C4-C5-O6-C7 173°; C5-O6-C7-N8 -78°; O6-C7-N8-O9 -173°, 0.000
- 3: C2-C3-C4-C5 -148°; C4-C5-O6-C7 143°; C5-O6-C7-N8 -81°; O6-C7-N8-O9 176°, 0.015

### N#CC/C=C/OCc1ccc(F)cc1

- 1: C2-C3-C4-C5 -117°; C4-C5-O6-C7 -4°; C5-O6-C7-C8 75°; O6-C7-C8-C9 -144°, 0.000
- 2: C2-C3-C4-C5 121°; C4-C5-O6-C7 1°; C5-O6-C7-C8 179°; O6-C7-C8-C9 -91°, 0.005
- 3: C2-C3-C4-C5 -120°; C4-C5-O6-C7 0°; C5-O6-C7-C8 -72°; O6-C7-C8-C9 143°, 0.011
- 4: C2-C3-C4-C5 2°; C4-C5-O6-C7 169°; C5-O6-C7-C8 -68°; O6-C7-C8-C9 127°, 0.028
- 5: C2-C3-C4-C5 1°; C4-C5-O6-C7 175°; C5-O6-C7-C8 177°; O6-C7-C8-C9 -58°, 0.064

### N#CC/C=C/OCc1ccc(N)cc1

- 1: C2-C3-C4-C5 1°; C4-C5-O6-C7 3°; C5-O6-C7-C8 -73°; O6-C7-C8-C9 147°; C10-C11-N12-H23 157°, 0.000
- 2: C2-C3-C4-C5 -120°; C4-C5-O6-C7 0°; C5-O6-C7-C8 -71°; O6-C7-C8-C9 140°; C10-C11-N12-H23 -26°, 0.001
- 3: C2-C3-C4-C5 -120°; C4-C5-O6-C7 -1°; C5-O6-C7-C8 -178°; O6-C7-C8-C9 -88°; C10-C11-N12-H23 157°, 0.003
- 4: C2-C3-C4-C5 -120°; C4-C5-O6-C7 2°; C5-O6-C7-C8 -73°; O6-C7-C8-C9 -42°; C10-C11-N12-H23 -26°, 0.020
- 5: C2-C3-C4-C5 2°; C4-C5-O6-C7 167°; C5-O6-C7-C8 -67°; O6-C7-C8-C9 -70°; C10-C11-N12-H23 -157°, 0.026

### N#CC/C=C/OCc1ccc([N+](=O)[O-])cc1

- 1: C2-C3-C4-C5 1°; C4-C5-O6-C7 3°; C5-O6-C7-C8 -74°; O6-C7-C8-C9 -27°; C10-C11-N12-O13 -1°, 0.000
- 2: C2-C3-C4-C5 -120°; C4-C5-O6-C7 -1°; C5-O6-C7-C8 179°; O6-C7-C8-C9 -36°; C10-C11-N12-O13 2°, 0.021
- 3: C2-C3-C4-C5 -118°; C4-C5-O6-C7 1°; C5-O6-C7-C8 -72°; O6-C7-C8-C9 150°; C10-C11-N12-O13 -1°, 0.022
- 4: C2-C3-C4-C5 0°; C4-C5-O6-C7 0°; C5-O6-C7-C8 -180°; O6-C7-C8-C9 -89°; C10-C11-N12-O13 0°, 0.027
- 5: C2-C3-C4-C5 -1°; C4-C5-O6-C7 -162°; C5-O6-C7-C8 70°; O6-C7-C8-C9 -130°; C10-C11-N12-O13 -180°, 0.043